# Reaction energies (calculated, isolated molecules, 298.15 K, from a machine-learned potential, ±3 kJ/mol)

reaction: type; ΔH (kJ/mol)
CC(=O)C1CC(=O)N(O)C1 + hydrogen cyanide, C#N ⇌ CC(O)(C#N)C1CC(=O)N(O)C1: addition of hydrogen cyanide to the carbonyl group; -45.3
CC(=O)C1CC(=O)N(O)C1 + methylamine, CN ⇌ CN=C(C)C1CC(=O)N(O)C1 + water, O: imine formation with methylamine; -5.9
CC(=O)C1CC(=O)N(S(C)(=O)=O)C1 + methanol, CO ⇌ COC(C)(O)C1CC(=O)N(S(C)(=O)=O)C1: addition of methanol to the carbonyl group; -41.5
CC(=O)C1CC(=O)N(S(C)(=O)=O)C1 + hydrogen, [H][H] ⇌ CC(O)C1CC(=O)N(S(C)(=O)=O)C1: hydrogenation of the C=O bond; -64.9
CC(=O)C1CC(=O)N(S)C1 + chlorine, ClCl ⇌ CC(=O)C1CC(=O)N(S)C1Cl + hydrogen chloride, Cl: chlorination of a saturated carbon; -135.3
CC(=O)C1CC(=O)N(S)C1 + methane, C ⇌ ethane, CC + O=CC1CC(=O)N(S)C1: exchange of groups with methane; 42.3
CC(=O)C1CNC(=O)C1 + chlorine, ClCl ⇌ O=C1CC(C(=O)CCl)CN1 + hydrogen chloride, Cl: chlorination of a saturated carbon; -103.3
CC(=O)C1CNC(=O)C1 + hydroxylamine, NO ⇌ CC(=NO)C1CNC(=O)C1 + water, O: oxime formation; -46.6
CC(=O)N1CC(C(=O)O)CC1=O + methylamine, CN ⇌ CNC(=O)C1CC(=O)N(C(C)=O)C1 + water, O: condensation of the acid with methylamine; -31.8
CC(=O)N1CC(C(=O)O)CC1=O ⇌ CC(=O)N1CCCC1=O + carbon dioxide, O=C=O: loss of carbon dioxide; -30.0
CC(=O)N1CC(C(F)(F)F)CC1=O + methane, C ⇌ ethane, CC + O=CN1CC(C(F)(F)F)CC1=O: exchange of groups with methane; 37.2
CC(=O)N1CC(C(F)(F)F)CC1=O + methane, C ⇌ CC(=O)N1CC(C)CC1=O + fluoroform, FC(F)F: exchange of groups with methane; 29.0
CC(=O)N1CC(C)CC1=O + chlorine, ClCl ⇌ CC(=O)N1C(=O)CC(C)C1Cl + hydrogen chloride, Cl: chlorination of a saturated carbon; -129.1
CC(=O)N1CC(C)CC1=O + chlorine, ClCl ⇌ CC(=O)N1CC(CCl)CC1=O + hydrogen chloride, Cl: chlorination of a saturated carbon; -115.7
CC(=O)N1CC(C2CC2)CC1=O + hydrogen, [H][H] ⇌ CCCC1CC(=O)N(C(C)=O)C1: opening of the three-membered ring with hydrogen; -151.0
CC(=O)N1CC(C2CC2)CC1=O + chlorine, ClCl ⇌ CC(=O)N1CC(Cl)(C2CC2)CC1=O + hydrogen chloride, Cl: chlorination of a saturated carbon; -128.3
CC(=O)N1CC(C=O)CC1=O + chlorine, ClCl ⇌ CC(=O)N1C(=O)CC(C=O)C1Cl + hydrogen chloride, Cl: chlorination of a saturated carbon; -124.2
CC(=O)N1CC(C=O)CC1=O + chlorine, ClCl ⇌ CC(=O)N1CC(C=O)C(Cl)C1=O + hydrogen chloride, Cl: chlorination of a saturated carbon; -107.3
CC(=O)N1CC(CO)CC1=O ⇌ CC(=O)N1CC(C=O)CC1=O + hydrogen, [H][H]: loss of hydrogen from the alcohol; 77.4
CC(=O)N1CC(CO)CC1=O + chlorine, ClCl ⇌ CC(=O)N1CC(CO)C(Cl)C1=O + hydrogen chloride, Cl: chlorination of a saturated carbon; -113.7
CC(=O)N1CC(Cl)CC1=O + chlorine, ClCl ⇌ O=C(CCl)N1CC(Cl)CC1=O + hydrogen chloride, Cl: chlorination of a saturated carbon; -96.7
CC(=O)N1CC(Cl)CC1=O ⇌ CC(=O)N1C=CCC1=O + hydrogen chloride, Cl: loss of hydrogen chloride; 52.1
CC(=O)N1CC(F)CC1=O + methane, C ⇌ ethane, CC + O=CN1CC(F)CC1=O: exchange of groups with methane; 37.1
CC(=O)N1CC(F)CC1=O + chlorine, ClCl ⇌ O=C(CCl)N1CC(F)CC1=O + hydrogen chloride, Cl: chlorination of a saturated carbon; -96.8